**Deprotonation enthalpies (calculated, gas phase, 298.15 K, ±1.8 kJ/mol)**

CC(=O)NC(O)S

| ion formed | atom | deprotonation enthalpy (kJ/mol) |
| --- | --- | --- |
| CC(=O)NC(O)[S-] | S | 1395.7 |
| CC(=O)[N-]C(O)S | N | 1435.7 |
| [CH2-]C(=O)NC(O)S | C | 1502.4 |

CC(C)C(O)S

| ion formed | atom | deprotonation enthalpy (kJ/mol) |
| --- | --- | --- |
| CC(C)C(O)[S-] | S | 1439.7 |

CCC(O)S

| ion formed | atom | deprotonation enthalpy (kJ/mol) |
| --- | --- | --- |
| CCC(O)[S-] | S | 1442.8 |

CN(C)C(O)S

| ion formed | atom | deprotonation enthalpy (kJ/mol) |
| --- | --- | --- |
| CN(C)C(O)[S-] | S | 1433.3 |